Distorted molecules: calculated forces (meV/Å, ±9) and positions (Å); atoms in the order of the SMILES, hydrogens last

## F[C@H]1C=C[C@@H](c2cccs2)C=C1

Energy above the relaxed shape: 1096 meV

21
forces, positions
F 265 979 258 3.419 1.033 0.973
C 1584 -820 105 2.865 -0.086 0.385
C 3310 20 3078 1.938 -0.689 1.334
C -3309 -1926 2896 0.757 -1.029 0.964
C 1054 2410 -3229 0.101 -0.782 -0.268
C -1649 1961 641 -1.162 -0.026 -0.141
C 1103 -3728 -840 -2.440 -0.352 -0.542
C 1265 2438 1035 -3.432 0.584 -0.273
C -227 -1843 -832 -2.932 1.769 0.315
S 261 -753 -412 -1.242 1.614 0.574
C -3388 -1246 -702 1.051 -0.017 -1.244
C 1863 890 -414 2.265 0.264 -0.900
H -739 211 8 3.758 -0.744 0.222
H -1276 157 -2284 2.395 -0.845 2.410
H 874 243 14 0.032 -1.503 1.660
H -491 -1351 -478 -0.126 -1.676 -0.779
H -39 2727 952 -2.582 -1.451 -0.994
H -1600 -302 -466 -4.444 0.478 -0.472
H 322 -367 84 -3.488 2.678 0.537
H 686 90 921 0.592 0.179 -2.243
H 129 211 -338 2.937 0.770 -1.567

## N#C[C@@H](O)/C=C\c1ccc(C(F)(F)F)cc1

Energy above the relaxed shape: 1077 meV

24
forces, positions
N -33 379 50 4.485 0.984 2.547
C 1394 -614 921 3.689 0.550 1.828
C -5011 6214 -2969 2.816 -0.209 0.996
O 1253 -1496 208 3.311 -0.564 -0.239
C 481 -1940 1247 1.879 -1.072 1.677
C 7 233 -254 0.573 -1.301 1.490
C 65 -60 -46 -0.320 -0.639 0.528
C 52 32 12 0.091 -0.300 -0.767
C -12 14 -35 -0.789 0.323 -1.640
C 26 -3 -8 -2.087 0.610 -1.233
C -15 -17 -28 -3.007 1.306 -2.191
F 11 3 -6 -4.271 1.320 -1.761
F -2 17 23 -3.000 0.717 -3.394
F -1 -1 2 -2.641 2.581 -2.385
C 17 -4 22 -2.516 0.264 0.042
C -20 -9 23 -1.636 -0.367 0.910
H 1752 -2123 1314 2.037 0.751 0.572
H 462 -377 -958 3.883 -1.293 0.018
H -443 -359 370 2.408 -1.642 2.432
H 43 108 70 0.102 -2.035 2.135
H -7 5 18 1.088 -0.553 -1.101
H -2 0 19 -0.470 0.573 -2.643
H -12 -1 3 -3.527 0.479 0.351
H -3 0 2 -1.968 -0.643 1.902

## CC(=O)CC(O)=S

Energy above the relaxed shape: 625 meV

13
forces, positions
C -3440 1171 -3053 -1.430 -0.824 0.223
C 1495 2833 7934 -0.676 -0.283 -0.994
O -1162 -2571 -7489 -0.829 -0.639 -2.051
C -566 -1646 2233 0.337 0.880 -0.682
C -123 -806 -1494 1.155 0.611 0.575
O 455 138 929 1.960 -0.450 0.333
S 21 366 702 1.071 1.393 1.970
H 262 -400 -196 -1.917 0.014 0.754
H 1103 859 824 -2.234 -1.516 -0.203
H 2016 -1620 2073 -0.817 -1.311 0.858
H 1186 319 -1674 0.980 0.941 -1.491
H -609 1125 -49 -0.223 1.755 -0.510
H -638 232 -740 2.511 -0.613 1.137

## O=Cc1ccc(F)o1

Energy above the relaxed shape: 277 meV

11
forces, positions
O 160 27 -45 2.683 -1.090 -0.486
C -1427 469 439 2.071 -0.309 0.199
C 1166 -762 -179 0.611 -0.065 0.071
C 958 -2560 -2840 -0.330 -0.584 -0.739
C -1634 1792 1077 -1.562 -0.032 -0.451
C 1860 -2739 -1993 -1.290 0.852 0.581
F -1330 1611 1425 -2.022 1.602 1.272
O -640 1396 893 0.014 0.790 0.923
H 409 -124 -122 2.496 0.296 1.018
H -124 1032 1117 -0.137 -1.342 -1.547
H 601 -145 229 -2.538 -0.138 -0.927

## CS(=O)(=O)[C@@H](O)[C@@H](O)CC(F)(F)F

Energy above the relaxed shape: 4061 meV

22
forces, positions
C -1516 -8957 3578 0.824 0.391 2.875
S -5482 -1740 2353 -0.109 -0.125 1.476
O 2147 3184 -333 -0.468 -1.607 1.545
O 2629 -795 -383 -1.352 0.697 1.469
C -1797 1176 2441 0.922 0.250 0.043
O 3428 5428 1349 2.125 -0.273 0.224
C -723 -2259 -8751 0.318 -0.448 -1.014
O 1681 2742 -3722 0.498 -1.899 -1.000
C -649 -3320 3405 -1.135 -0.261 -1.515
C 1146 8505 421 -1.422 0.907 -2.185
F -429 -1000 176 -2.659 1.210 -2.512
F 767 -2250 -3705 -0.655 1.290 -3.173
F -1495 -421 2129 -0.948 2.021 -1.401
H 1223 1260 -3284 0.205 0.020 3.926
H -400 834 -520 1.733 -0.244 2.994
H 1044 6607 -66 0.956 1.334 2.869
H 924 -539 -187 0.770 1.346 -0.029
H -224 -5025 -573 2.099 -1.159 0.187
H -1493 -517 2449 0.996 -0.153 -2.006
H -1650 -1842 4632 0.286 -2.145 -0.172
H 38 -1033 396 -1.333 -0.989 -2.289
H 833 -39 -1809 -1.843 -0.351 -0.601

## C/C=C\C=N/c1ccncc1

Energy above the relaxed shape: 1679 meV

21
forces, positions
C 749 5154 4095 -2.830 1.760 -1.836
C -4484 3759 -2165 -1.850 1.691 -0.642
C 4253 -1235 4837 -0.965 0.812 -0.425
C -2397 -2581 -5297 -0.641 -0.326 -1.118
N 368 -678 2460 0.232 -1.240 -1.017
C 2122 2306 -5291 1.011 -1.207 0.211
C -4858 -2930 2039 0.741 -1.798 1.349
C 1199 1196 -860 1.529 -1.751 2.443
N 1157 76 1338 2.671 -1.102 2.397
C 1029 1115 -1662 3.032 -0.552 1.259
C 1469 810 -168 2.252 -0.571 0.084
H 703 -4787 -4047 -2.687 1.029 -2.437
H -670 -121 305 -3.838 1.795 -1.486
H 3 -564 334 -2.668 2.718 -2.377
H 176 -147 208 -1.963 2.542 0.018
H -534 414 -556 -0.337 0.891 0.494
H 1279 366 1146 -1.336 -0.503 -2.034
H 979 405 -237 -0.254 -2.305 1.464
H -467 -914 1635 1.222 -2.124 3.357
H -1017 -635 83 4.016 -0.012 1.244
H -1061 -1009 1804 2.660 -0.074 -0.880

## FC(F)(F)c1ccc(/C=C/c2ccccc2)cc1

Energy above the relaxed shape: 5241 meV

29
forces, positions
F 428 -1041 876 -5.331 1.687 -2.451
C -1549 1953 -1667 -5.077 1.437 -1.121
F -168 -1917 505 -5.492 2.648 -0.582
F 1865 2796 -324 -5.926 0.354 -0.776
C -2068 276 -1696 -3.612 1.267 -0.825
C -2465 -3810 4051 -3.362 0.135 -0.187
C 6265 -520 -1024 -2.153 -0.121 0.311
C 529 -4429 4322 -1.043 0.668 -0.293
C -2502 6382 -2053 0.398 0.397 0.006
C 9242 -1554 2396 0.768 -0.747 0.325
C -4852 -5577 -1293 2.405 -0.938 0.678
C -691 5997 -312 2.784 -2.410 0.833
C 4888 -1056 1287 4.071 -2.642 0.993
C -1495 -6348 -46 5.137 -1.575 1.030
C 5600 1988 187 4.603 -0.387 0.852
C -4991 2979 -126 3.367 -0.034 0.624
C 162 662 -329 -1.344 1.677 -1.049
C -7641 2279 -1809 -2.561 2.038 -1.280
H 992 902 -1060 -4.196 -0.500 0.255
H -1302 1059 -498 -1.762 -1.000 0.902
H -1428 -1762 108 1.133 1.292 -0.127
H -2580 -3420 604 0.290 -1.564 0.604
H -1783 -1909 31 2.042 -3.095 0.954
H -331 633 -443 4.423 -3.666 1.247
H -1753 1452 -69 6.206 -1.978 1.127
H 1169 1800 43 5.320 0.362 0.825
H 1017 -366 -197 2.984 1.001 0.566
H 4344 2857 -1756 -0.737 2.358 -1.391
H 1099 -309 292 -2.934 2.906 -1.857

## COC(C[C@@H]1CO1)(OC)[S@](C)=O

Energy above the relaxed shape: 317 meV

26
forces, positions
C -1850 2786 -518 1.223 -1.370 -1.316
O 363 -1254 278 0.696 -1.338 0.007
C -481 205 -179 0.288 -0.134 0.507
C 228 223 224 -0.900 0.524 -0.198
C 596 -14 -330 -0.598 1.471 -1.312
C 1627 1767 -419 -1.616 1.721 -2.333
O -386 75 -122 -0.482 0.881 -2.615
O 279 1112 -417 1.292 0.796 0.559
C -838 -1736 1187 2.520 0.479 1.186
S 1348 -1064 -246 -0.202 -0.535 2.274
C -751 -1433 -385 -1.489 -1.669 1.923
O -711 1488 597 -0.815 0.659 2.827
H 871 -1661 -82 1.598 -2.318 -1.498
H -88 -519 26 1.960 -0.561 -1.455
H 806 -179 322 0.376 -1.166 -2.017
H -58 -255 -186 -1.598 -0.232 -0.529
H -241 199 567 -1.405 1.120 0.546
H -475 -307 39 0.169 2.234 -1.127
H -988 -611 -53 -2.552 1.249 -2.253
H -230 -1048 432 -1.577 2.711 -2.852
H -21 382 -118 2.910 -0.491 0.842
H 556 693 -216 3.191 1.270 0.979
H 251 272 -523 2.360 0.367 2.279
H 326 225 -408 -1.831 -2.116 2.874
H -246 547 561 -1.109 -2.463 1.241
H 113 107 -32 -2.345 -1.164 1.473